Distorted molecules: calculated positions (Å) and forces (kcal/mol/Å, ±0.2); atoms in the order of the SMILES, hydrogens last

**C#CC/C=C/[C@@H](CC=C)OC=C**

Energy above the relaxed shape: 123.3 kcal/mol

| atom | x (Å) | y (Å) | z (Å) | Fx (kcal/mol/Å) | Fy (kcal/mol/Å) | Fz (kcal/mol/Å) |
| --- | --- | --- | --- | --- | --- | --- |
| C1 | 2.798 | -1.192 | 3.252 | -332.4 | 177.4 | -35.4 |
| C2 | 1.616 | -0.630 | 3.216 | 140.1 | -66.4 | 5.6 |
| C3 | 0.249 | 0.042 | 3.168 | 147.0 | 37.8 | 85.0 |
| C4 | -0.244 | 0.221 | 1.898 | 61.7 | -39.3 | -102.3 |
| C5 | 0.328 | -0.167 | 0.749 | 60.0 | -16.6 | 14.4 |
| C6 | -0.181 | -0.006 | -0.650 | -118.7 | -67.6 | 76.5 |
| C7 | -0.563 | -1.326 | -1.289 | -33.5 | 13.7 | -21.2 |
| C8 | -0.984 | -1.179 | -2.792 | -0.5 | 39.7 | 88.3 |
| C9 | -0.178 | -1.789 | -3.621 | -265.5 | 190.2 | -161.4 |
| O10 | -1.418 | 0.718 | -0.760 | 30.3 | 91.6 | 17.9 |
| C11 | -1.184 | 2.189 | -0.698 | -49.1 | -26.4 | 14.3 |
| C12 | -0.082 | 2.915 | -0.419 | -10.3 | 19.0 | -11.6 |
| H13 | 3.572 | -1.664 | 3.413 | 170.3 | -100.9 | 31.7 |
| H14 | 0.452 | 1.025 | 3.783 | -17.1 | -33.4 | -29.0 |
| H15 | -0.308 | -0.545 | 3.776 | -51.9 | -38.6 | 42.8 |
| H16 | -1.100 | 0.673 | 1.889 | -118.0 | 59.4 | -12.6 |
| H17 | 1.423 | -0.638 | 0.841 | -58.9 | 21.0 | -8.0 |
| H18 | 0.446 | 0.447 | -1.211 | 108.6 | 70.5 | -85.6 |
| H19 | 0.306 | -1.944 | -1.292 | 6.0 | -22.8 | 10.5 |
| H20 | -1.454 | -1.674 | -0.724 | 20.0 | -8.4 | -2.8 |
| H21 | -1.835 | -0.407 | -2.942 | 37.2 | -41.0 | -8.8 |
| H22 | 0.445 | -2.427 | -3.595 | 192.4 | -184.8 | 27.7 |
| H23 | -0.749 | -1.688 | -4.807 | 53.8 | -7.8 | 69.9 |
| H24 | -2.205 | 2.668 | -0.736 | 32.0 | -13.8 | -7.7 |
| H25 | -0.102 | 4.067 | -0.454 | -6.8 | -50.5 | 2.7 |
| H26 | 0.876 | 2.466 | -0.222 | 3.1 | -1.8 | -1.1 |

Bond to hydrogen, length, relaxed length, force on H away from its neighbour:
C1–H13 0.921 1.060 200.4
C3–H14 1.177 1.093 -46.0
C3–H15 1.012 1.092 76.7
C4–H16 0.968 1.083 132.2
C5–H17 1.196 1.084 -62.8
C6–H18 0.956 1.095 154.9
C7–H19 1.066 1.091 18.1
C7–H20 1.111 1.093 -14.8
C8–H21 1.159 1.084 -53.5
C9–H22 0.892 1.082 267.3
C9–H23 1.320 1.081 -86.7
C11–H24 1.128 1.081 -34.6
C12–H25 1.153 1.078 -50.4
C12–H26 1.076 1.078 3.3

**OC[C@@H]1CCO1**

Energy above the relaxed shape: 4.7 kcal/mol

| atom | x (Å) | y (Å) | z (Å) | Fx (kcal/mol/Å) | Fy (kcal/mol/Å) | Fz (kcal/mol/Å) |
| --- | --- | --- | --- | --- | --- | --- |
| O1 | -0.122 | -1.873 | -0.775 | 3.9 | 29.5 | -129.6 |
| C2 | -0.934 | -0.735 | -1.095 | 5.2 | -12.0 | 16.6 |
| C3 | -0.580 | 0.413 | -0.184 | -1.4 | 1.3 | 0.4 |
| C4 | 0.894 | 0.825 | -0.081 | 0.3 | 0.0 | 0.2 |
| C5 | 0.744 | 0.494 | 1.406 | -0.3 | 0.0 | 0.3 |
| O6 | -0.592 | -0.025 | 1.200 | -0.2 | 1.5 | -0.7 |
| H7 | -0.183 | -2.029 | 0.095 | -12.4 | -15.2 | 113.0 |
| H8 | -0.781 | -0.443 | -2.134 | 4.3 | -5.7 | 1.0 |
| H9 | -1.991 | -0.985 | -0.960 | 0.3 | 0.5 | -0.8 |
| H10 | -1.273 | 1.244 | -0.336 | 0.2 | 0.4 | 0.2 |
| H11 | 1.559 | 0.154 | -0.616 | 0.2 | -0.2 | -0.1 |
| H12 | 1.118 | 1.858 | -0.323 | -0.1 | 0.1 | -0.1 |
| H13 | 0.727 | 1.358 | 2.071 | 0.0 | -0.1 | -0.2 |
| H14 | 1.409 | -0.268 | 1.809 | 0.1 | -0.1 | -0.1 |

Bond to hydrogen, length, relaxed length, force on H away from its neighbour:
O1–H7 0.886 0.962 114.5
C2–H8 1.090 1.090 -1.9
C2–H9 1.095 1.095 -0.5
C3–H10 1.093 1.093 0.1
C4–H11 1.086 1.086 0.3
C4–H12 1.084 1.084 0.1
C5–H13 1.090 1.090 -0.2
C5–H14 1.089 1.089 0.1